# Calculated bonds broken and formed (isolated molecules, 298.15 K, bond dissociation enthalpies in kJ/mol, ±2 kJ/mol)

CC(C)CCC(C)Cl + hydrogen peroxide (OO) -> methanol (CO) + CC(O)CCC(C)Cl: ΔH -205.0 kJ/mol
  broken: C-C in CC(C)CCC(C)Cl 368.6, O-O in hydrogen peroxide (OO) 209.5
  formed: C-O in methanol (CO) 384.1, C-O in CC(O)CCC(C)Cl 399.0